Conformers, computed (isolated molecules, atoms numbered as in the SMILES, hydrogens last, ±0.1 kcal/mol):

O=C1N[C@H](c2ccco2)[C@H]1C1CC1

conformer	shape	energy above the lowest (kcal/mol)
1	N3-C4-C5-C6 127°; C4-C10-C11-C12 70°	0.00
2	N3-C4-C5-C6 -14°; C4-C10-C11-C12 142°	0.16
3	N3-C4-C5-C6 126°; C4-C10-C11-C12 -166°	0.89
4	N3-C4-C5-C6 -15°; C4-C10-C11-C12 -164°	1.01

O=C1N[C@H](c2ccco2)[C@@H]1C1CC1

conformer	shape	energy above the lowest (kcal/mol)
1	N3-C4-C5-C6 -9°; C4-C10-C11-C12 -147°	0.00
2	N3-C4-C5-C6 152°; C4-C10-C11-C12 -79°	0.73
3	N3-C4-C5-C6 -5°; C4-C10-C11-C12 -21°	3.58

O=C1N[C@H](c2ccco2)[C@H]1CCl

conformer	shape	energy above the lowest (kcal/mol)
1	N3-C4-C5-C6 130°; C4-C10-C11-Cl12 -71°	0.00
2	N3-C4-C5-C6 127°; C4-C10-C11-Cl12 48°	0.09
3	N3-C4-C5-C6 -11°; C4-C10-C11-Cl12 47°	0.38

O=C1N[C@H](c2ccco2)[C@H]1[SiH3]

conformer	shape	energy above the lowest (kcal/mol)
1	N3-C4-C5-C6 124°	0.00
2	N3-C4-C5-C6 -13°	0.20

O=C1N[C@H](c2ccco2)[C@@H]1[SiH3]

conformer	shape	energy above the lowest (kcal/mol)
1	N3-C4-C5-C6 -17°	0.00
2	N3-C4-C5-C6 132°	0.57
3	N3-C4-C5-C6 155°	1.09

O=C1N[C@H](c2cccs2)[C@@H]1C1CC1

conformer	shape	energy above the lowest (kcal/mol)
1	N3-C4-C5-C6 165°; C4-C10-C11-C12 -150°	0.00
2	N3-C4-C5-C6 -13°; C4-C10-C11-C12 -147°	0.13
3	N3-C4-C5-C6 164°; C4-C10-C11-C12 162°	0.52